## Calculated conformers of C=CCO/C=C/C#CC (gas phase, atoms numbered as in the SMILES, hydrogens last, from a machine-learned potential, ±0.4 kJ/mol)

conformer: shape, ΔE (kJ/mol)
1: C1-C2-C3-O4 0°; C2-C3-O4-C5 -180°; C3-O4-C5-C6 0°, 0.0
2: C1-C2-C3-O4 2°; C2-C3-O4-C5 82°; C3-O4-C5-C6 -7°, 2.7
3: C1-C2-C3-O4 123°; C2-C3-O4-C5 80°; C3-O4-C5-C6 -1°, 4.6
4: C1-C2-C3-O4 125°; C2-C3-O4-C5 -69°; C3-O4-C5-C6 179°, 5.4
5: C1-C2-C3-O4 1°; C2-C3-O4-C5 -178°; C3-O4-C5-C6 -172°, 7.4